Proton affinities, computed (isolated molecules, 298.15 K, ±2 kJ/mol)

CC#CCC(N)(O)SC

ion formed	atom	proton affinity (kJ/mol)
CC#CCC([NH3+])(O)SC	N	918.2

COC1CCC(C)C(Cc2ccccc2)C1

ion formed	atom	proton affinity (kJ/mol)
C[OH+]C1CCC(C)C(Cc2ccccc2)C1	O	853.4